Conformers (calculated, gas phase, atoms numbered as in the SMILES, hydrogens last, ±0.1 kcal/mol)

OB(O)C[C@@H](O)[C@H]1CO1

conformer	shape	ΔE (kcal/mol)
1	H10-O1-B2-O3 179°; O1-B2-O3-H11 -2°; O1-B2-C4-C5 -28°; B2-C4-C5-O6 53°; C4-C5-O6-H15 80°; hydrogen bond O1-H···O6 1.93 Å; hydrogen bond O6-H···O9 2.16 Å	0.00
2	H10-O1-B2-O3 2°; O1-B2-O3-H11 -179°; O1-B2-C4-C5 -149°; B2-C4-C5-O6 -55°; C4-C5-O6-H15 176°; hydrogen bond O3-H···O6 1.93 Å	0.49
3	H10-O1-B2-O3 177°; O1-B2-O3-H11 179°; O1-B2-C4-C5 -27°; B2-C4-C5-O6 53°; C4-C5-O6-H15 80°; hydrogen bond O1-H···O6 1.93 Å; hydrogen bond O6-H···O9 2.15 Å	2.77

OB(O)C[C@@H](O)Cc1ccccc1

conformer	shape	ΔE (kcal/mol)
1	H14-O1-B2-O3 -179°; O1-B2-O3-H15 2°; O1-B2-C4-C5 32°; B2-C4-C5-O6 -56°; C4-C5-O6-H19 176°; hydrogen bond O1-H···O6 1.91 Å	0.00
2	H14-O1-B2-O3 3°; O1-B2-O3-H15 -7°; O1-B2-C4-C5 143°; B2-C4-C5-O6 168°; C4-C5-O6-H19 -52°	7.36
3	H14-O1-B2-O3 2°; O1-B2-O3-H15 -1°; O1-B2-C4-C5 46°; B2-C4-C5-O6 59°; C4-C5-O6-H19 -175°	7.97
4	H14-O1-B2-O3 1°; O1-B2-O3-H15 1°; O1-B2-C4-C5 -9°; B2-C4-C5-O6 179°; C4-C5-O6-H19 -42°	8.38
5	H14-O1-B2-O3 0°; O1-B2-O3-H15 -1°; O1-B2-C4-C5 -22°; B2-C4-C5-O6 174°; C4-C5-O6-H19 -62°	8.66

OB(O)C[C@@H](O)[SiH3]

conformer	shape	ΔE (kcal/mol)
1	H8-O1-B2-O3 177°; O1-B2-O3-H9 -2°; O1-B2-C4-C5 -28°; B2-C4-C5-O6 56°; C4-C5-O6-H13 180°; hydrogen bond O1-H···O6 1.92 Å	0.00
2	H8-O1-B2-O3 2°; O1-B2-O3-H9 -179°; O1-B2-C4-C5 -149°; B2-C4-C5-O6 -54°; C4-C5-O6-H13 -179°; hydrogen bond O3-H···O6 1.93 Å	0.43
3	H8-O1-B2-O3 176°; O1-B2-O3-H9 179°; O1-B2-C4-C5 -27°; B2-C4-C5-O6 57°; C4-C5-O6-H13 -178°; hydrogen bond O1-H···O6 1.92 Å	2.73

O[C@@H](Br)CC1CC1

conformer	shape	ΔE (kcal/mol)
1	H8-O1-C2-Br3 -79°; O1-C2-C4-C5 -56°; C2-C4-C5-C6 85°	0.00
2	H8-O1-C2-Br3 60°; O1-C2-C4-C5 175°; C2-C4-C5-C6 -79°	0.47
3	H8-O1-C2-Br3 60°; O1-C2-C4-C5 -58°; C2-C4-C5-C6 -96°	1.46
4	H8-O1-C2-Br3 -72°; O1-C2-C4-C5 60°; C2-C4-C5-C6 -159°	1.83
5	H8-O1-C2-Br3 -68°; O1-C2-C4-C5 -51°; C2-C4-C5-C6 -158°	1.89